Distorted molecules: calculated positions (Å) and forces (eV/Å, ±0.009); atoms in the order of the SMILES, hydrogens last

CN(C)[C@H](O)/C=C/C(=O)[C@H]1CO1

Energy above the relaxed shape: 0.417 eV

Positions:
C1 -0.600 0.958 3.499
N2 -0.266 1.125 2.062
C3 1.162 1.084 1.955
C4 -0.975 0.215 1.218
O5 -0.661 -1.200 1.471
C6 -0.739 0.590 -0.200
C7 -0.531 -0.321 -1.162
C8 -0.383 0.145 -2.553
O9 -0.459 1.337 -2.929
C10 -0.012 -0.849 -3.583
C11 1.112 -1.767 -3.353
O12 -0.233 -2.210 -3.349
H13 -1.691 1.027 3.606
H14 -0.311 0.018 3.890
H15 -0.178 1.769 4.082
H16 1.630 0.185 2.241
H17 1.606 1.885 2.490
H18 1.402 1.245 0.876
H19 -2.064 0.285 1.475
H20 0.253 -1.397 1.172
H21 -0.766 1.621 -0.437
H22 -0.498 -1.381 -1.037
H23 -0.177 -0.521 -4.614
H24 1.724 -2.083 -4.226
H25 1.647 -1.745 -2.352

Forces:
C1 -1.451 1.005 -1.070
N2 -0.499 0.110 1.971
C3 -0.119 0.834 -2.910
C4 0.101 -1.030 0.777
O5 0.313 0.614 -0.341
C6 -0.108 -1.635 -0.136
C7 -0.159 1.098 -0.526
C8 0.247 2.330 -0.770
O9 -0.034 -2.088 0.962
C10 0.201 0.515 -1.099
C11 1.296 -0.087 0.556
O12 -0.094 -0.844 0.382
H13 0.228 0.002 -0.013
H14 0.558 -1.044 0.389
H15 0.225 0.034 -0.088
H16 0.454 -1.422 0.631
H17 0.259 0.745 0.592
H18 0.137 -0.082 0.727
H19 0.899 -0.057 -0.258
H20 -0.907 0.443 0.223
H21 -0.069 0.860 -0.283
H22 -0.093 -0.400 0.420
H23 -0.046 -0.001 0.393
H24 -0.542 0.240 0.777
H25 -0.798 -0.138 -1.303

Bond to hydrogen, length, relaxed length, force on H away from its neighbour:
C1–H13 1.098 1.089 -0.228
C1–H14 1.058 1.096 1.223
C1–H15 1.084 1.088 0.066
C3–H16 1.053 1.100 1.587
C3–H17 1.061 1.088 0.970
C3–H18 1.117 1.089 -0.685
C4–H19 1.121 1.092 -0.936
O5–H20 0.982 0.961 -1.001
C6–H21 1.058 1.084 0.903
C7–H22 1.068 1.082 0.443
C10–H23 1.094 1.082 -0.364
C11–H24 1.112 1.082 -0.977
C11–H25 1.135 1.083 -1.528

COC(=O)[C@H]1COC(=O)[C@H]1B(O)O

Energy above the relaxed shape: 0.521 eV

Positions:
C1 -2.322 1.346 0.602
O2 -1.147 0.556 0.377
C3 -0.051 0.973 1.031
O4 -0.032 1.909 1.785
C5 1.131 0.074 0.748
C6 1.109 -1.126 1.707
O7 0.376 -2.158 1.028
C8 0.350 -1.915 -0.296
O9 -0.187 -2.662 -1.073
C10 1.066 -0.624 -0.609
B11 0.430 0.162 -1.834
O12 0.723 1.488 -1.933
O13 -0.334 -0.570 -2.743
H14 -2.563 1.364 1.662
H15 -2.153 2.362 0.255
H16 -3.108 0.867 0.031
H17 2.024 0.674 0.892
H18 2.118 -1.490 1.901
H19 0.606 -0.928 2.648
H20 2.081 -0.914 -0.904
H21 0.327 1.884 -2.713
H22 -0.459 -1.387 -2.536

Forces:
C1 0.010 0.010 0.022
O2 0.016 0.018 -0.007
C3 -0.003 -0.033 -0.007
O4 -0.007 0.003 -0.006
C5 0.016 0.013 0.021
C6 0.008 -0.028 -0.029
O7 0.022 0.036 0.092
C8 -0.096 -0.148 -0.166
O9 0.087 -0.033 0.210
C10 0.039 0.136 0.050
B11 -0.738 -1.402 -0.514
O12 -0.313 -0.433 -0.343
O13 2.039 9.809 -1.556
H14 -0.005 -0.003 -0.021
H15 -0.008 -0.007 0.005
H16 0.001 0.002 0.002
H17 0.009 0.000 0.012
H18 -0.003 0.010 0.001
H19 -0.010 0.007 0.025
H20 0.026 -0.011 0.001
H21 -0.010 0.081 -0.039
H22 -1.080 -8.022 2.247

Bond to hydrogen, length, relaxed length, force on H away from its neighbour:
C1–H14 1.087 1.087 -0.019
C1–H15 1.087 1.087 -0.009
C1–H16 1.083 1.083 -0.003
C5–H17 1.085 1.085 0.009
C6–H18 1.090 1.090 -0.006
C6–H19 1.085 1.085 0.028
C10–H20 1.096 1.096 0.027
O12–H21 0.960 0.960 0.069
O13–H22 0.852 0.968 8.396